## Enthalpies of isomers (computed, gas phase, 298.15 K)

### C11H16ClFN2O4Si (±0.3 kcal/mol)

| isomer | relative enthalpy (kcal/mol) |
| --- | --- |
| COC(=O)[C@](Cl)(NO)[Si@](C)(CC(C)=O)c1ccc(F)[nH]1 | 0.0 |
| COC(=O)[C@](Cl)(NO)[Si@@](C)(CC(C)=O)c1ccc(F)[nH]1 | 1.0 |

### C17H28OS3 (±0.3 kcal/mol)

| isomer | relative enthalpy (kcal/mol) |
| --- | --- |
| C1C[C@H]2CS[C@@H](CS[C@H]3CSC[C@H]4CCOC[C@@H]43)C[C@H]2C1 | 7.4 |
| C1C[C@H]2CS[C@H](CS[C@H]3CSC[C@H]4CCOC[C@H]43)C[C@H]2C1 | 5.6 |
| C1C[C@H]2CS[C@H](CS[C@H]3CSC[C@H]4CCOC[C@@H]43)C[C@@H]2C1 | 0.0 |
| C1C[C@H]2CS[C@@H](CS[C@H]3CSC[C@H]4CCOC[C@H]43)C[C@@H]2C1 | 9.0 |

### C11H10FNO3 (±0.7 kcal/mol)

| isomer | relative enthalpy (kcal/mol) |
| --- | --- |
| O=C1[C@@H]([N+](=O)[O-])CC[C@H]1c1ccc(F)cc1 | 59.9 |
| N#Cc1ccc(COC(=O)OCCF)cc1 | 0.0 |

### C11H16N2O2 (±0.7 kcal/mol)

| isomer | relative enthalpy (kcal/mol) |
| --- | --- |
| C[C@H]1CO[C@@](N)(COc2cccnc2)C1 | 14.3 |
| COc1ccc(CN(C)C(=O)CN)cc1 | 8.6 |
| CN(C)c1cccc(NC(=O)CCO)c1 | 0.0 |
| CO/C(CN)=N/Cc1ccc(OC)cc1 | 27.5 |

### C6H10O5S (±0.5 kcal/mol)

| isomer | relative enthalpy (kcal/mol) |
| --- | --- |
| CC(=O)OCC(=O)CS(C)(=O)=O | 0.0 |
| CS(=O)(=O)CC(=O)/C=C(\O)CO | 11.8 |
| CC(=O)COC(=O)OC[S@](C)=O | 15.1 |

### C15H23N3O2 (±0.3 kcal/mol)

| isomer | relative enthalpy (kcal/mol) |
| --- | --- |
| CCc1cc[nH]c1C(=O)N[C@]12C[C@H](OC)C[C@H]1CCN2 | 0.0 |
| CCc1cc[nH]c1C(=O)N[C@]12C[C@H](OC)C[C@@H]1CCN2 | 10.8 |
| CCc1cc[nH]c1C(=O)N[C@]12C[C@@H](OC)C[C@@H]1CCN2 | 11.7 |
| CCc1cc[nH]c1C(=O)N[C@]12C[C@@H](OC)C[C@H]1CCN2 | 3.0 |

### C12H10O2 (±0.6 kcal/mol)

| isomer | relative enthalpy (kcal/mol) |
| --- | --- |
| CC(=O)c1cocc1-c1ccccc1 | 19.3 |
| O=Cc1cocc1Cc1ccccc1 | 24.4 |
| Oc1cccc(-c2ccccc2)c1O | 0.0 |

### C8H13F3O2 (±0.2 kcal/mol)

| isomer | relative enthalpy (kcal/mol) |
| --- | --- |
| CC(C)(C)/C=C\[C@H](O)OC(F)(F)F | 4.6 |
| CC(C)(C)/C=C/[C@H](O)OC(F)(F)F | 0.0 |